# Acidities of OCc1cnc(Cc2ccccc2)nc1, computed (gas phase, 298.15 K, machine-learned potential, ±0.03 eV)

ion formed: atom, deprotonation enthalpy (eV)
[O-]Cc1cnc(Cc2ccccc2)nc1: O, 15.635